**Bond dissociation enthalpy by substituent (calculated, isolated molecules, 298.15 K, from a machine-learned potential, ±0.5 kcal/mol)**

substituent,molecule,product,bond dissociation enthalpy (kcal/mol)
isopropyl,CCC(=O)NCC(C)C,CCC(=O)[N]CC(C)C + [H],106.6
cyano,CCC(=O)NCC#N,CCC(=O)[N]CC#N + [H],108.2
acetamido,CCC(=O)NCNC(C)=O,CCC(=O)[N]CNC(C)=O + [H],110.0
nitro,CCC(=O)NC[N+](=O)[O-],CCC(=O)[N]C[N+](=O)[O-] + [H],110.2
H,CCC(=O)NC,CCC(=O)[N]C + [H],106.6
aminomethyl,CCC(=O)NCCN,CCC(=O)[N]CCN + [H],107.3
methylthio,CCC(=O)NCSC,CCC(=O)[N]CSC + [H],107.0
amino,CCC(=O)NCN,CCC(=O)[N]CN + [H],107.6

substituent,molecule,product,bond dissociation enthalpy (kcal/mol)
ethyl,CCCC(=S)OCC(=O)O,CC[CH]C(=S)OCC(=O)O + [H],87.5
tert-butyl,CC(C)(C)CC(=S)OCC(=O)O,CC(C)(C)[CH]C(=S)OCC(=O)O + [H],89.3
H,CC(=S)OCC(=O)O,[CH2]C(=S)OCC(=O)O + [H],91.4
4-(trifluoromethyl)phenyl,O=C(O)COC(=S)Cc1ccc(C(F)(F)F)cc1,O=C(O)COC(=S)[CH]c1ccc(C(F)(F)F)cc1 + [H],81.9
dimethylphosphino,CP(C)CC(=S)OCC(=O)O,CP(C)[CH]C(=S)OCC(=O)O + [H],87.0
methoxymethyl,COCCC(=S)OCC(=O)O,COC[CH]C(=S)OCC(=O)O + [H],90.7
mercapto,O=C(O)COC(=S)CS,O=C(O)COC(=S)[CH]S + [H],80.2

substituent,molecule,product,bond dissociation enthalpy (kcal/mol)
H,CC(=O)COS(=O)(=O)O,CC(=O)[CH]OS(=O)(=O)O + [H],90.5
formyl,O=CCC(=O)COS(=O)(=O)O,O=CCC(=O)[CH]OS(=O)(=O)O + [H],90.2
carbamoyl,NC(=O)CC(=O)COS(=O)(=O)O,NC(=O)CC(=O)[CH]OS(=O)(=O)O + [H],91.7
trifluoromethyl,O=C(COS(=O)(=O)O)CC(F)(F)F,O=C([CH]OS(=O)(=O)O)CC(F)(F)F + [H],90.2
amino,NCC(=O)COS(=O)(=O)O,NCC(=O)[CH]OS(=O)(=O)O + [H],90.2
methyl,CCC(=O)COS(=O)(=O)O,CCC(=O)[CH]OS(=O)(=O)O + [H],90.9
aminomethyl,NCCC(=O)COS(=O)(=O)O,NCCC(=O)[CH]OS(=O)(=O)O + [H],91.4